## Electron affinities of radicals, computed (isolated molecules, 298.15 K, from a machine-learned potential, ±0.5 kcal/mol)

| radical | anion | electron affinity (kcal/mol) |
| --- | --- | --- |
| CC#CC(O)[C](O)C=O | CC#CC(O)[C-](O)C=O | 42.1 |
| CC#CC([O])C(O)C=O | CC#CC([O-])C(O)C=O | 71.2 |
| CC#CC(O)C([O])C=O | CC#CC(O)C([O-])C=O | 72.4 |